## Geometry of CC(=O)c1ccc2cccc(C=O)c2c1, C13H10O2, calculated (gas phase, Å, at the energy minimum)

Rotational constants (GHz): 1.011, 0.466, 0.320

25
CC(=O)c1ccc2cccc(C=O)c2c1
C -3.23 1.83 -0.26
C -2.22 1.71 -1.37
O -2.41 2.22 -2.46
C -0.97 0.94 -1.12
C -0.03 0.82 -2.18
C 1.13 0.13 -1.99
C 1.41 -0.49 -0.75
C 2.62 -1.21 -0.56
C 2.90 -1.81 0.65
C 1.98 -1.70 1.71
C 0.80 -1.01 1.56
C -0.06 -0.98 2.76
O -1.14 -0.43 2.88
C 0.48 -0.38 0.32
C -0.71 0.35 0.10
H -4.07 2.41 -0.62
H -2.79 2.32 0.60
H -3.57 0.85 0.06
H -0.26 1.30 -3.12
H 1.85 0.03 -2.79
H 3.32 -1.28 -1.38
H 3.83 -2.35 0.78
H 2.21 -2.17 2.66
H 0.37 -1.53 3.62
H -1.42 0.43 0.91